# Tautomers, calculated (gas phase, 298.15 K, ±0.02 eV)

tautomer A          tautomer B      ΔH (A to B) (eV)  ΔG (A to B) (eV)  B at equilibrium (%)
CN(C)c1c[nH]ccc1=N  CN(C)c1cnccc1N  -0.735            -0.727            >99